Proton affinities (calculated, isolated molecules, 298.15 K, from a machine-learned potential, ±1.9 kJ/mol):

O=C1CCC1B(O)O:

ion formed          atom  proton affinity (kJ/mol)
OB(O)C1CCC1=[OH+]   O     835.9
O=C1CCC1B(O)[OH2+]  O     747.0

C=Cc1nc(OC(C)=O)cs1:

ion formed               atom  proton affinity (kJ/mol)
C=Cc1[nH+]c(OC(C)=O)cs1  N     925.3

NNc1[nH]cnc1O:

ion formed          atom  proton affinity (kJ/mol)
NNc1[nH]c[nH+]c1O   N     956.0
[NH3+]Nc1[nH]cnc1O  N     891.1
N[NH2+]c1[nH]cnc1O  N     870.3